Computed bond lengths and angles (gas phase, atoms numbered as in the SMILES, hydrogens last)

OCc1nc(C(F)(F)F)c(F)[nH]1:

bond: length (Å)
- O1-C2: 1.419
- C2-C3: 1.492
- C3:N4: 1.306
- N4:C5: 1.380
- C5-C6: 1.484
- C6-F7: 1.336
- C6-F8: 1.337
- C6-F9: 1.335
- C5:C10: 1.360
- C10-F11: 1.314
- C10:N12: 1.361
- N12:C3: 1.368

angle: value (degrees)
- O1-C2-C3: 111.5
- C2-C3-N4: 126.7
- C2-C3-N12: 121.6
- N4-C3-N12: 111.7
- C3-N4-C5: 105.8
- N4-C5-C6: 121.7
- N4-C5-C10: 109.1
- C6-C5-C10: 129.1
- C5-C6-F7: 111.9
- C5-C6-F8: 110.5
- C5-C6-F9: 112.1
- F7-C6-F8: 107.6
- F7-C6-F9: 106.9
- F8-C6-F9: 107.7

C=CC[C@@H]1CC[C@H](C)CC1:

bond: length (Å)
- C1=C2: 1.332
- C2-C3: 1.495
- C3-C4: 1.536
- C4-C5: 1.530
- C5-C6: 1.526
- C6-C7: 1.527
- C7-C8: 1.521
- C7-C9: 1.527
- C9-C10: 1.526
- C10-C4: 1.531

angle: value (degrees)
- C1-C2-C3: 124.8
- C2-C3-C4: 112.6
- C3-C4-C5: 111.6
- C3-C4-C10: 112.4
- C5-C4-C10: 109.7
- C4-C5-C6: 112.4
- C5-C6-C7: 111.9
- C6-C7-C8: 111.2
- C6-C7-C9: 110.1
- C8-C7-C9: 111.3
- C7-C9-C10: 112.0
- C9-C10-C4: 112.3

C#C/C=C(/O)C[Si](C)(C)C:

bond: length (Å)
- C1#C2: 1.209
- C2-C3: 1.419
- C3=C4: 1.348
- C4-O5: 1.361
- C4-C6: 1.481
- C6-Si7: 1.895
- Si7-C8: 1.864
- Si7-C9: 1.865
- Si7-C10: 1.868

angle: value (degrees)
- C1-C2-C3: 179.2
- C2-C3-C4: 122.6
- C3-C4-O5: 121.9
- C3-C4-C6: 125.9
- O5-C4-C6: 112.1
- C4-C6-Si7: 113.4
- C6-Si7-C8: 109.1
- C6-Si7-C9: 109.8
- C6-Si7-C10: 107.1
- C8-Si7-C9: 110.2
- C8-Si7-C10: 110.4
- C9-Si7-C10: 110.2

C[C@H]1CCCC[C@H](CNc2ncns2)C1:

bond: length (Å)
- C1-C2: 1.525
- C2-C3: 1.533
- C3-C4: 1.528
- C4-C5: 1.525
- C5-C6: 1.528
- C6-C7: 1.530
- C7-C8: 1.531
- C8-N9: 1.448
- N9-C10: 1.349
- C10:N11: 1.315
- N11:C12: 1.361
- C12:N13: 1.309
- N13:S14: 1.664
- C7-C15: 1.530
- C15-C2: 1.531
- S14:C10: 1.734

angle: value (degrees)
- C1-C2-C3: 111.2
- C1-C2-C15: 109.0
- C3-C2-C15: 113.8
- C2-C3-C4: 113.4
- C3-C4-C5: 116.0
- C4-C5-C6: 115.8
- C5-C6-C7: 113.1
- C6-C7-C8: 111.5
- C6-C7-C15: 114.6
- C8-C7-C15: 107.9
- C7-C8-N9: 114.8
- C8-N9-C10: 121.9
- N9-C10-N11: 124.0
- N9-C10-S14: 124.3